## Enthalpies of isomers of C10H8FNO, calculated (isolated molecules, 298.15 K, machine-learned potential, ±2 kJ/mol)

| isomer | ΔH relative to the lowest isomer listed (kJ/mol) |
| --- | --- |
| N#CCCC(=O)c1ccc(F)cc1 | 0 |
| N#Cc1ccc(C(=O)CCF)cc1 | 12 |
| N#CCC(=O)Cc1ccc(F)cc1 | 15 |
| N#C/C=C(\O)Cc1ccc(F)cc1 | 29 |
| N#C[C@@H](CC=O)c1ccc(F)cc1 | 38 |
| N#Cc1ccc(C/C(O)=C/F)cc1 | 60 |
| N#Cc1ccc([C@@H](O)/C=C\F)cc1 | 80 |
| N#C[C@@H](O)/C=C/c1ccc(F)cc1 | 82 |
| NC(=O)C#CCc1ccc(F)cc1 | 102 |
| N#CCO/C=C/c1ccc(F)cc1 | 118 |
| C=C[C@@H](OC#N)c1ccc(F)cc1 | 148 |
| C#C/C(Cc1ccc(F)cc1)=N\O | 302 |